Calculated geometry and vibrations (gas phase, Å, at the energy minimum):

**CS[C@@H]1CC[C@H]2c3scnc3[C@@H]2C1, C10H13NS2**

26
CS[C@@H]1CC[C@H]2c3scnc3[C@@H]2C1 C10H13NS2
C -3.6646 1.2221 -0.8650
S -2.8830 -0.3113 -1.3938
C -1.1496 0.0615 -1.0163
C -0.3125 -1.0470 -1.6971
C 1.2096 -1.0016 -1.4268
C 1.2970 -0.9180 0.0760
C 2.4040 -0.5789 1.0743
S 3.8129 -0.8608 1.9925
C 3.2575 0.3671 3.1056
N 2.1131 0.9414 2.8356
C 1.6517 0.3757 1.6851
C 0.6121 0.3931 0.5723
C -0.8892 0.2455 0.4956
H -4.7094 1.1572 -1.1582
H -3.6107 1.3524 0.2127
H -3.2112 2.0750 -1.3670
H -0.9165 1.0115 -1.5082
H -0.5087 -1.0025 -2.7683
H -0.6858 -2.0152 -1.3501
H 1.6752 -1.8960 -1.8416
H 1.6688 -0.1313 -1.8987
H 0.7425 -1.7668 0.4853
H 3.8691 0.6259 3.9558
H 0.8931 1.2004 -0.1110
H -1.4214 1.1241 0.8600
H -1.2442 -0.6237 1.0514

Harmonic vibrations (cm^-1): 49, 62, 96, 144, 162, 182, 202, 257, 287, 312, 362, 401, 438, 481, 507, 534, 608, 634, 716, 743, 754, 784, 796, 806, 852, 868, 904, 943, 965, 973, 984, 999, 1050, 1073, 1122, 1128, 1163, 1195, 1216, 1223, 1244, 1258, 1272, 1286, 1308, 1335, 1356, 1362, 1371, 1381, 1390, 1401, 1428, 1476, 1490, 1494, 1501, 1506, 1518, 3011, 3019, 3027, 3030, 3044, 3046, 3051, 3090, 3098, 3104, 3131, 3146, 3229
Zero-point energy: 5.789 eV
Entropy at 298.15 K (vibrations below 60 cm^-1 counted as 60): 458.5 J/(mol K)
Rotational constants (GHz): 1.763, 0.297, 0.262

**CS(=O)(=O)[C@@H]1CCc2ncccc21, C9H11NO2S**

24
CS(=O)(=O)[C@@H]1CCc2ncccc21 C9H11NO2S
C 0.9665 1.9345 -1.0127
S -0.5890 2.1630 -0.2051
O -1.6201 2.1054 -1.2022
O -0.4828 3.3099 0.6500
C -0.7809 0.7147 0.8361
C 0.3029 0.5876 1.9303
C 1.2713 -0.5146 1.4591
C 0.4956 -1.2420 0.3963
N 0.8899 -2.3835 -0.1612
C 0.0870 -2.8741 -1.1130
C -1.0924 -2.2634 -1.5331
C -1.4859 -1.0656 -0.9470
C -0.6652 -0.5543 0.0470
H 1.0883 2.8046 -1.6536
H 1.7574 1.9052 -0.2683
H 0.9366 1.0250 -1.6057
H -1.7778 0.8860 1.2463
H -0.1869 0.2802 2.8521
H 0.7866 1.5419 2.1272
H 2.1886 -0.1068 1.0300
H 1.5682 -1.1829 2.2648
H 0.4061 -3.8034 -1.5663
H -1.6842 -2.7221 -2.3112
H -2.3799 -0.5453 -1.2597

Harmonic vibrations (cm^-1): 50, 80, 99, 170, 199, 211, 245, 285, 304, 357, 416, 443, 453, 501, 538, 559, 624, 665, 685, 733, 773, 804, 843, 879, 886, 943, 969, 974, 977, 999, 1042, 1053, 1065, 1118, 1155, 1168, 1178, 1198, 1251, 1254, 1268, 1297, 1310, 1341, 1349, 1352, 1370, 1459, 1461, 1465, 1491, 1500, 1511, 1623, 1637, 3051, 3062, 3071, 3081, 3110, 3129, 3167, 3176, 3179, 3201, 3214
Zero-point energy: 5.209 eV
Entropy at 298.15 K (vibrations below 60 cm^-1 counted as 60): 439.0 J/(mol K)
Rotational constants (GHz): 1.383, 0.587, 0.486

**C=C[C@@H](O)N/C=C/C(N)=O, C6H10N2O2**

20
C=C[C@@H](O)N/C=C/C(N)=O C6H10N2O2
C -2.4223 1.7843 2.3503
C -1.3607 1.8957 1.5581
C -0.6499 0.7319 0.9399
O -1.2584 -0.4672 1.3712
N -0.6557 0.8791 -0.4933
C 0.0928 0.0572 -1.2861
C 1.0701 -0.7842 -0.8953
C 1.7862 -1.5392 -1.9385
N 2.7740 -2.3653 -1.4745
O 1.5157 -1.4779 -3.1266
H -2.8286 0.8165 2.6015
H -2.8956 2.6633 2.7619
H -0.9471 2.8644 1.3079
H 0.4004 0.7461 1.2503
H -0.8513 -1.1898 0.8852
H -1.5132 1.2224 -0.8910
H -0.1193 0.1104 -2.3465
H 1.3571 -0.9114 0.1401
H 3.1382 -2.2510 -0.5482
H 3.3676 -2.7852 -2.1664

Harmonic vibrations (cm^-1): 54, 62, 71, 127, 163, 215, 263, 283, 308, 323, 364, 457, 490, 527, 540, 584, 613, 669, 708, 744, 811, 942, 968, 977, 1004, 1015, 1020, 1062, 1092, 1166, 1224, 1258, 1263, 1318, 1328, 1370, 1412, 1428, 1466, 1532, 1627, 1679, 1703, 1753, 3014, 3162, 3178, 3179, 3190, 3261, 3604, 3624, 3739, 3813
Zero-point energy: 4.448 eV
Entropy at 298.15 K (vibrations below 60 cm^-1 counted as 60): 434.9 J/(mol K)
Rotational constants (GHz): 4.189, 0.519, 0.488

**C=C[C@@H](O)N/C=C\C(N)=O, C6H10N2O2**

20
C=C[C@@H](O)N/C=C\C(N)=O C6H10N2O2
C 3.4705 1.1029 0.3184
C 2.3563 1.0156 -0.4022
C 1.5840 -0.2591 -0.6033
O 2.0699 -1.3308 0.1797
N 0.1904 0.0087 -0.3902
C -0.7585 -0.8714 -0.7879
C -2.0583 -0.8566 -0.4079
C -2.5610 0.1155 0.5540
N -3.8828 0.0068 0.8780
O -1.8559 0.9772 1.0828
H 3.8979 0.2327 0.7954
H 3.9817 2.0469 0.4338
H 1.9445 1.8888 -0.8930
H 1.7085 -0.6070 -1.6311
H 1.9357 -1.0975 1.1030
H -0.1079 0.6664 0.3225
H -0.4129 -1.6285 -1.4817
H -2.7265 -1.5948 -0.8235
H -4.4948 -0.5618 0.3259
H -4.2809 0.7459 1.4273

Harmonic vibrations (cm^-1): 47, 56, 73, 114, 140, 245, 267, 287, 315, 332, 376, 430, 520, 526, 548, 602, 690, 719, 734, 773, 793, 908, 945, 963, 994, 1012, 1022, 1076, 1102, 1164, 1182, 1287, 1294, 1315, 1330, 1347, 1423, 1430, 1453, 1529, 1623, 1674, 1697, 1723, 3053, 3157, 3173, 3176, 3212, 3252, 3487, 3611, 3748, 3807
Zero-point energy: 4.448 eV
Entropy at 298.15 K (vibrations below 60 cm^-1 counted as 60): 434.5 J/(mol K)
Rotational constants (GHz): 3.218, 0.599, 0.543

**Nc1ccc([C@H]2CC[C@H](c3ccco3)CC2)cc1, C16H19NO**

37
Nc1ccc([C@H]2CC[C@H](c3ccco3)CC2)cc1 C16H19NO
N -3.9207 -0.4094 4.8993
C -2.9631 -0.2638 3.8887
C -1.9025 0.6286 4.0321
C -0.9890 0.8070 2.9995
C -1.0976 0.1110 1.7978
C -0.0916 0.3073 0.6920
C 0.6487 -0.9893 0.3518
C 1.6846 -0.7772 -0.7460
C 1.0414 -0.1981 -2.0025
C 2.0435 -0.0017 -3.0841
C 3.3976 -0.0903 -3.1425
C 3.7709 0.2414 -4.4871
C 2.6158 0.5052 -5.1401
O 1.5510 0.3643 -4.3040
C 0.3111 1.1079 -1.6697
C -0.7244 0.8958 -0.5719
C -2.1678 -0.7763 1.6638
C -3.0865 -0.9632 2.6865
H -4.3808 -1.3045 4.8989
H -3.5803 -0.1817 5.8186
H -1.7925 1.1854 4.9540
H -0.1703 1.5027 3.1355
H 0.6536 1.0266 1.0514
H -0.0776 -1.7387 0.0227
H 1.1238 -1.3857 1.2508
H 2.4539 -0.0844 -0.3902
H 2.1848 -1.7179 -0.9822
H 0.2941 -0.9140 -2.3658
H 4.0506 -0.3613 -2.3324
H 4.7609 0.2743 -4.9052
H 2.3857 0.7902 -6.1496
H -0.1584 1.5064 -2.5694
H 1.0522 1.8433 -1.3411
H -1.2186 1.8380 -0.3289
H -1.5028 0.2155 -0.9317
H -2.2905 -1.3383 0.7465
H -3.9090 -1.6550 2.5542

Harmonic vibrations (cm^-1): 31, 35, 44, 61, 108, 125, 194, 199, 219, 234, 260, 306, 372, 378, 395, 404, 416, 458, 466, 479, 541, 575, 610, 646, 652, 667, 742, 743, 759, 801, 804, 820, 829, 833, 844, 869, 874, 899, 912, 916, 948, 954, 970, 984, 1020, 1030, 1034, 1051, 1075, 1088, 1104, 1120, 1132, 1145, 1159, 1178, 1199, 1213, 1230, 1242, 1259, 1265, 1283, 1302, 1312, 1321, 1335, 1340, 1353, 1360, 1371, 1377, 1399, 1404, 1430, 1472, 1485, 1492, 1495, 1506, 1552, 1558, 1632, 1636, 1657, 1675, 2997, 3001, 3017, 3021, 3023, 3027, 3074, 3076, 3079, 3089, 3162, 3164, 3179, 3181, 3258, 3269, 3291, 3564, 3666
Zero-point energy: 8.666 eV
Entropy at 298.15 K (vibrations below 60 cm^-1 counted as 60): 524.2 J/(mol K)
Rotational constants (GHz): 1.916, 0.143, 0.141